Conformers (calculated, isolated molecules, atoms numbered as in the SMILES, hydrogens last, ±0.1 kcal/mol)

**FC(F)(F)O/N=C\c1ccc(CSC2CCCCCCC2)nc1**

| conformer | shape | energy above the lowest (kcal/mol) |
| --- | --- | --- |
| 1 | F1-C2-O5-N6 62°; C2-O5-N6-C7 -180°; N6-C7-C8-C9 5°; C10-C11-C12-S13 71°; C11-C12-S13-C14 58° | 0.00 |
| 2 | F1-C2-O5-N6 61°; C2-O5-N6-C7 179°; N6-C7-C8-C9 1°; C10-C11-C12-S13 -67°; C11-C12-S13-C14 -53° | 0.22 |
| 3 | F1-C2-O5-N6 -179°; C2-O5-N6-C7 -177°; N6-C7-C8-C9 174°; C10-C11-C12-S13 -76°; C11-C12-S13-C14 -60° | 0.35 |
| 4 | F1-C2-O5-N6 62°; C2-O5-N6-C7 179°; N6-C7-C8-C9 -172°; C10-C11-C12-S13 71°; C11-C12-S13-C14 59° | 0.89 |
| 5 | F1-C2-O5-N6 61°; C2-O5-N6-C7 -178°; N6-C7-C8-C9 -1°; C10-C11-C12-S13 51°; C11-C12-S13-C14 75° | 1.80 |

**CC(=O)N1C[C@@](B(O)O)(C(F)F)CS1**

| conformer | shape | energy above the lowest (kcal/mol) |
| --- | --- | --- |
| 1 | C1-C2-N4-C5 172°; C5-C6-B7-O8 154°; C6-B7-O8-H20 -5°; C6-B7-O9-H21 5°; C5-C6-C10-F11 -63°; hydrogen bond O9-H···O3 1.89 Å | 0.00 |
| 2 | C1-C2-N4-C5 166°; C5-C6-B7-O8 88°; C6-B7-O8-H20 4°; C6-B7-O9-H21 175°; C5-C6-C10-F11 -178° | 0.60 |
| 3 | C1-C2-N4-C5 -172°; C5-C6-B7-O8 95°; C6-B7-O8-H20 -177°; C6-B7-O9-H21 3°; C5-C6-C10-F11 58° | 1.77 |
| 4 | C1-C2-N4-C5 -162°; C5-C6-B7-O8 73°; C6-B7-O8-H20 -179°; C6-B7-O9-H21 176°; C5-C6-C10-F11 71° | 4.02 |
| 5 | C1-C2-N4-C5 166°; C5-C6-B7-O8 76°; C6-B7-O8-H20 -174°; C6-B7-O9-H21 172°; C5-C6-C10-F11 -55° | 5.08 |

**CC(=O)c1cc(Cc2ccccc2)[nH]n1**

| conformer | shape | energy above the lowest (kcal/mol) |
| --- | --- | --- |
| 1 | C1-C2-C4-C5 -178°; C5-C6-C7-C8 156°; C6-C7-C8-C9 102° | 0.00 |
| 2 | C1-C2-C4-C5 180°; C5-C6-C7-C8 4°; C6-C7-C8-C9 -95° | 1.12 |
| 3 | C1-C2-C4-C5 179°; C5-C6-C7-C8 68°; C6-C7-C8-C9 46° | 1.59 |
| 4 | C1-C2-C4-C5 0°; C5-C6-C7-C8 157°; C6-C7-C8-C9 102° | 4.32 |